# Enthalpies of isomers of C8H8F4N4O5S (calculated, gas phase, 298.15 K, machine-learned potential, ±0.9 kcal/mol)

isomer: enthalpy above the lowest of these (kcal/mol)
CO[C@H]1C[C@]1(NS(=O)(=O)c1[nH]c(C(F)(F)F)nc1F)[N+](=O)[O-]: 57.2
CC[C@]1(OC(F)(F)F)Oc2c(F)nnnc2[C@H](S(N)(=O)=O)O1: 0.0